Tautomeric equilibria (calculated, isolated molecules, 298.15 K, ±4 kJ/mol)

tautomer A,tautomer B,ΔH (A to B) (kJ/mol),ΔG (A to B) (kJ/mol),B at equilibrium (%)
CCOC(OC(F)(F)F)(B(O)O)C(=O)c1sncc1C(N)=O,CCOC(OC(F)(F)F)(B(O)O)C(=O)c1sncc1C(=N)O,64,61,<1